Computed positions (Å) and forces (eV/Å, ±0.009), distorted molecules. Atoms in the order of the SMILES, hydrogens last

C=C(C)[C@H](Br)CCN

Energy above the relaxed shape: 0.180 eV

20
positions, forces
C 0.457 -1.962 1.622 -0.281 -0.361 0.071
C -0.422 -1.179 0.974 0.666 -1.576 0.474
C -1.745 -1.692 0.552 -0.582 0.015 0.306
C -0.027 0.168 0.592 1.485 1.592 0.368
Br -1.083 1.478 1.626 -0.264 0.122 0.215
C -0.165 0.519 -0.863 -0.698 0.137 -0.346
C 0.481 1.845 -1.240 0.558 -1.310 -2.231
N 1.938 1.740 -1.048 -0.376 1.232 0.788
H 1.432 -1.592 1.886 0.175 0.128 0.094
H 0.237 -3.000 1.915 -0.029 0.613 -0.275
H -1.846 -1.710 -0.520 0.013 0.012 -0.500
H -1.941 -2.696 0.921 0.124 0.029 0.067
H -2.520 -1.032 0.930 -0.238 0.054 0.028
H 1.013 0.434 0.917 -0.931 -0.549 -0.272
H 0.305 -0.285 -1.430 0.124 -0.066 -0.127
H -1.230 0.523 -1.146 0.299 0.033 0.051
H 0.089 2.648 -0.661 -0.181 0.560 0.445
H 0.237 2.023 -2.339 0.059 0.029 1.246
H 2.398 1.195 -1.750 -0.051 -0.239 -0.431
H 2.318 2.685 -1.096 0.126 -0.457 0.027

N#C[C@H](CO)C(N)=O

Energy above the relaxed shape: 3.144 eV

14
positions, forces
N 0.797 -2.467 -1.171 -1.078 11.456 3.910
C 0.676 -1.157 -0.727 3.005 -24.313 -8.436
C 0.504 -0.009 -0.325 -1.670 11.264 3.774
C 1.154 0.199 1.058 0.221 0.600 0.585
O 1.247 1.560 1.369 0.028 -0.060 0.042
C -0.974 0.391 -0.275 -0.674 0.546 0.125
N -1.837 -0.361 -0.982 0.107 0.066 0.058
O -1.313 1.367 0.371 0.023 -0.015 0.013
H 0.995 0.673 -1.023 0.023 0.527 0.035
H 2.165 -0.201 1.036 -0.037 -0.007 -0.057
H 0.581 -0.357 1.805 -0.053 -0.033 -0.073
H 0.349 1.910 1.310 -0.024 0.012 0.009
H -1.555 -1.212 -1.432 0.088 -0.058 -0.003
H -2.810 -0.117 -0.943 0.043 0.015 0.015

O=[N+]([O-])NC(=S)NOC(F)(F)F

Energy above the relaxed shape: 0.877 eV

14
positions, forces
O -3.592 -0.177 -1.038 -2.516 -0.354 -0.276
N -2.474 -0.444 -0.748 0.466 3.610 -0.200
O -1.829 -1.376 -1.053 1.514 -3.242 -0.398
N -1.840 0.612 -0.118 3.421 -0.197 1.367
C -0.418 0.912 -0.056 -0.140 -3.380 -0.548
S 0.142 2.414 0.040 -0.258 0.344 0.118
N 0.388 -0.270 -0.073 -4.838 1.675 0.680
O 1.650 -0.005 -0.289 3.063 -0.475 -1.180
C 2.355 -0.476 0.783 3.171 3.596 -1.467
F 2.076 0.293 1.810 -0.048 -0.765 0.934
F 3.682 -0.249 0.458 -1.698 -0.336 0.395
F 2.211 -1.714 0.978 -0.622 -2.115 0.966
H -2.287 1.473 -0.157 -1.760 1.326 -0.241
H -0.010 -1.108 -0.492 0.246 0.315 -0.154